**Calculated molecules in contact (gas phase, best geometry found, against the relaxed molecules far apart, from a machine-learned potential, ±0.1 kcal/mol)**

| pair | energy gained on contact (kcal/mol) | closest contact |
| --- | --- | --- |
| C with Clc1ccccc1 | 1.6 | H···C 2.98 Å |
| O=CO with CC | 2.1 | H···H 2.11 Å |
| C1=CC1 with CC#N | 2.3 | H···N 2.75 Å |
| CC=C=CCl with COC | 3.5 | H···O 2.58 Å |
| C#CCC1=CC1 with CNC(C)=O | 5.7 | H···H 2.46 Å |
| CO[C@@H](O)CBr with C=O | 6.2 | H···O 1.93 Å |
| CC#CCO[SiH3] with CC(=O)O | 8.3 | O···H 1.77 Å |
| C=C(O)CCl with O=c1cc[nH]c(=O)[nH]1 | 13.9 | H···O 1.80 Å |